Conformers of NC(=O)[C@H]1CCC(=O)[C@H](C=O)C1, calculated (isolated molecules, atoms numbered as in the SMILES, hydrogens last, ±0.1 kcal/mol)

| conformer | shape | relative energy (kcal/mol) |
| --- | --- | --- |
| 1 | H13-N1-C2-O3 -7°; N1-C2-C4-C5 147°; C7-C9-C10-O11 -125° | 0.00 |
| 2 | H13-N1-C2-O3 -175°; N1-C2-C4-C5 105°; C7-C9-C10-O11 -128° | 0.26 |
| 3 | H13-N1-C2-O3 5°; N1-C2-C4-C5 171°; C7-C9-C10-O11 -130° | 0.59 |
| 4 | H13-N1-C2-O3 -176°; N1-C2-C4-C5 101°; C7-C9-C10-O11 -128° | 1.55 |